Isomers (computed, gas phase, 298.15 K)

**C10H5F6N (±3 kJ/mol)**

isomer	enthalpy above the lowest of these (kJ/mol)
FC(F)(F)c1cc2cccc(C(F)(F)F)c2[nH]1	13.4
FC(F)(F)c1ccc2c(C(F)(F)F)c[nH]c2c1	0.0

**C12H18O (±1 kJ/mol)**

isomer	enthalpy above the lowest of these (kJ/mol)
C#CC[C@@H]1CC[C@H](CC(C)=O)CC1	6.8
C#CC[C@@H]1CC[C@@H](CC(C)=O)CC1	0.0

**C7H9FO2S (±0.9 kJ/mol)**

isomer	enthalpy above the lowest of these (kJ/mol)
C=C/C=C(/C(=O)CF)[S@](C)=O	0.5
C=C/C=C(\C(=O)CF)[S@](C)=O	0.0